Electron affinities of radicals (computed, isolated molecules, 298.15 K, ±1.9 kJ/mol)

radical: anion, electron affinity (kJ/mol)
- CNC(=O)[C](N)CO: CNC(=O)[C-](N)CO, 125.2
- CNC(=O)C([NH])CO: CNC(=O)C([NH-])CO, 175.9
- CCOC(=O)C([NH])C=O: CCOC(=O)C([NH-])C=O, 179.6
- [O]Cc1c[nH]cn1: [O-]Cc1c[nH]cn1, 180.0
- CCOC(=O)[C](N)C=O: CCOC(=O)[C-](N)C=O, 181.6
- [NH]c1cccc(Cl)c1: [NH-]c1cccc(Cl)c1, 190.7
- OCC1=C[N]C=N1: OCc1c[n-]cn1, 268.8
- CNC(=O)C(N)C[O]: CNC(=O)C(N)C[O-], 269.8
- C[N]C(=O)C(N)CO: C[N-]C(=O)C(N)CO, 302.8
- [O]C(=O)CC#CCBr: O=C([O-])CC#CCBr, 366.4